Reaction enthalpies from bond strengths, computed (gas phase, 298.15 K, bond dissociation enthalpies in kcal/mol, from a machine-learned potential, ±0.5 kcal/mol)

NCCC(N)CCN + OO (hydrogen peroxide) → NCCC(N)O + NCCO (ethanolamine): ΔH -61.2 kcal/mol
  broken: C-C in NCCC(N)CCN 82.9, O-O in OO (hydrogen peroxide) 50.1
  formed: C-O in NCCC(N)O 97.5, C-O in NCCO (ethanolamine) 96.7

COc1coc(C#N)n1 + F (hydrogen fluoride) → COc1coc(F)n1 + C#N (hydrogen cyanide): ΔH 12.4 kcal/mol
  broken: C-C in COc1coc(C#N)n1 133.8, F-H in F (hydrogen fluoride) 136.3
  formed: C-F in COc1coc(F)n1 131.4, C-H in C#N (hydrogen cyanide) 126.3

CCC=CCCl + Br (hydrogen bromide) → CCC=CBr + CCl (chloromethane): ΔH 6.8 kcal/mol
  broken: C-C in CCC=CCCl 100.0, Br-H in Br (hydrogen bromide) 87.2
  formed: C-Br in CCC=CBr 81.3, C-H in CCl (chloromethane) 99.1

ON1CCNCC1 + CCl (chloromethane) → C (methane) + ON1CCN(Cl)CC1: ΔH 15.3 kcal/mol
  broken: H-N in ON1CCNCC1 94.9, C-Cl in CCl (chloromethane) 83.6
  formed: H-C in C (methane) 104.7, N-Cl in ON1CCN(Cl)CC1 58.5